Calculated tautomers (gas phase, 298.15 K, machine-learned potential, ±1.9 kJ/mol)

tautomer A,tautomer B,ΔH (A to B) (kJ/mol),ΔG (A to B) (kJ/mol)
C=CCSC=COC(C)=O,C=CCSC=COC(=C)O,115,117
CC(=O)OCN=CN,C=C(O)OCN=CN,108,111
CC(=O)OCN=CN,CC(=O)OCNC=N,-4,-4
CC(=O)OCN=CN,C=C(O)OCNC=N,96,103
COC(O)(CCC(=O)O)SC,COC(O)(CC=C(O)O)SC,92,91
O=C1CC(Cl)CCN1[N+](=O)[O-],O=[N+]([O-])N1CCC(Cl)C=C1O,49,50
C[Si](C)(C)C(N)(C#N)CC(N)=O,C[Si](C)(C)C(N)(C#N)C=C(N)O,91,88
C[Si](C)(C)C(N)(C#N)CC(N)=O,C[Si](C)(C)C(N)(C#N)CC(=N)O,54,52
NC(=O)C1CCCC(ON=O)C1,NC(O)=C1CCCC(ON=O)C1,99,101
NC(=O)C1CCCC(ON=O)C1,N=C(O)C1CCCC(ON=O)C1,51,54
CC(=O)c1cnc(C(C)(C)C)nc1,C=C(O)c1cnc(C(C)(C)C)nc1,48,50
NC(=O)C(N)C(=O)NCS,N=C(O)C(=N)C(O)NCS,159,161
NC(=O)C(N)C(=O)NCS,NC(=O)C(N)C(O)=NCS,57,58
NC(=O)C(N)C(=O)NCS,NC(=O)C(N)=C(O)NCS,50,51
NC(=O)C(N)C(=O)NCS,NC(O)=C(N)C(=O)NCS,46,48
C#CC1CCC(=O)C(Br)C1,C#CC1CCC(O)=C(Br)C1,25,25
C#CC1CCC(=O)C(Br)C1,C#CC1CC=C(O)C(Br)C1,33,33
C=CC(F)OC(=O)CC1CO1,C=CC(F)OC(O)=CC1CO1,82,85
CC(=O)OC=CO[Si](C)(C)C,C=C(O)OC=CO[Si](C)(C)C,112,112